Calculated conformers of CC[C@H](O)/C=C\C(=O)c1ccco1 (gas phase, atoms numbered as in the SMILES, hydrogens last, ±0.4 kJ/mol)

| conformer | shape | energy above the lowest (kJ/mol) |
| --- | --- | --- |
| 1 | C1-C2-C3-O4 -63°; C2-C3-O4-H20 168°; C2-C3-C5-C6 -168°; C5-C6-C7-O8 -18°; C6-C7-C9-C10 179°; hydrogen bond O4-H···O8 1.98 Å | 0.00 |
| 2 | C1-C2-C3-O4 -173°; C2-C3-O4-H20 168°; C2-C3-C5-C6 -167°; C5-C6-C7-O8 -19°; C6-C7-C9-C10 179°; hydrogen bond O4-H···O8 2.00 Å | 1.32 |
| 3 | C1-C2-C3-O4 55°; C2-C3-O4-H20 168°; C2-C3-C5-C6 -172°; C5-C6-C7-O8 -14°; C6-C7-C9-C10 180°; hydrogen bond O4-H···O8 1.93 Å | 2.98 |
| 4 | C1-C2-C3-O4 -59°; C2-C3-O4-H20 -67°; C2-C3-C5-C6 89°; C5-C6-C7-O8 -8°; C6-C7-C9-C10 179°; hydrogen bond O4-H···O8 1.79 Å | 3.90 |
| 5 | C1-C2-C3-O4 -63°; C2-C3-O4-H20 168°; C2-C3-C5-C6 -168°; C5-C6-C7-O8 -19°; C6-C7-C9-C10 -2°; hydrogen bond O4-H···O8 1.98 Å | 4.62 |